Relaxed molecules: calculated positions (Å); atoms in the order of the SMILES, hydrogens last

**F[C@H]1C[C@H]2CCC[C@@H]1C2**

Bonds of each atom but hydrogen, with their lengths:
F1: C2 1.394
C2: F1 1.394, C3 1.542, C8 1.530, H10 1.090
C3: C2 1.542, C4 1.540, H11 1.090, H12 1.089
C4: C3 1.540, C5 1.531, C9 1.533, H13 1.090
C5: C4 1.531, C6 1.529, H14 1.094, H15 1.091
C6: C5 1.529, C7 1.530, H16 1.089, H17 1.091
C7: C6 1.530, C8 1.531, H18 1.089, H19 1.093
C8: C2 1.530, C7 1.531, C9 1.530, H20 1.090
C9: C4 1.533, C8 1.530, H21 1.090, H22 1.092

Angles: F1–C2–C3 112°, F1–C2–C8 112°, C3–C2–C8 106°, C2–C3–C4 105°, C3–C4–C5 112°, C3–C4–C9 102°, C5–C4–C9 109°, C4–C5–C6 111°, C5–C6–C7 112°, C6–C7–C8 112°, C2–C8–C7 112°, C2–C8–C9 101°, C7–C8–C9 109°, C4–C9–C8 101°

atom,x (Å),y (Å),z (Å)
F1,1.100,-2.183,0.436
C2,1.200,-0.841,0.798
C3,1.611,0.042,-0.397
C4,0.526,1.131,-0.487
C5,-0.635,0.701,-1.387
C6,-1.152,-0.686,-1.002
C7,-1.323,-0.846,0.510
C8,-0.135,-0.281,1.293
C9,0.031,1.204,0.962
H10,1.949,-0.805,1.589
H11,1.686,-0.563,-1.300
H12,2.588,0.487,-0.214
H13,0.934,2.080,-0.835
H14,-1.436,1.440,-1.297
H15,-0.320,0.699,-2.432
H16,-0.449,-1.440,-1.354
H17,-2.098,-0.887,-1.507
H18,-1.464,-1.899,0.751
H19,-2.219,-0.315,0.843
H20,-0.272,-0.467,2.358
H21,-0.899,1.762,1.069
H22,0.782,1.667,1.606

**C=C/C=N/CCC#N**

Bonds of each atom but hydrogen, with their lengths:
C1: C2 1.336, H9 1.079, H10 1.082
C2: C1 1.336, C3 1.457, H11 1.081
C3: C2 1.457, N4 1.274, H12 1.095
N4: C3 1.274, C5 1.447
C5: N4 1.447, C6 1.531, H13 1.089, H14 1.096
C6: C5 1.531, C7 1.462, H15 1.088, H16 1.090
C7: C6 1.462, N8 1.156
N8: C7 1.156

Double bonds: C1=C2, C3=N4
Triple bond: C7#N8

Angles: C1–C2–C3 122°, C2–C3–N4 121°, C3–N4–C5 117°, N4–C5–C6 109°, C5–C6–C7 111°, C6–C7–N8 178°

atom,x (Å),y (Å),z (Å)
C1,-0.573,2.596,1.829
C2,-1.027,1.737,0.912
C3,-0.414,0.430,0.718
N4,-0.850,-0.385,-0.159
C5,-0.147,-1.643,-0.284
C6,0.553,-1.702,-1.644
C7,1.635,-0.721,-1.719
N8,2.489,0.058,-1.734
H9,-1.026,3.565,1.969
H10,0.272,2.343,2.456
H11,-1.866,1.975,0.273
H12,0.437,0.184,1.362
H13,-0.876,-2.451,-0.245
H14,0.588,-1.796,0.515
H15,-0.166,-1.493,-2.434
H16,0.971,-2.694,-1.812

**O=C(O)/C=C(/B(O)O)C1CC1**

Bonds of each atom but hydrogen, with their lengths:
O1: C2 1.205
C2: O1 1.205, O3 1.353, C4 1.479
O3: C2 1.353, H12 0.965
C4: C2 1.479, C5 1.344, H13 1.082
C5: C4 1.344, B6 1.577, C9 1.494
B6: C5 1.577, O7 1.361, O8 1.360
O7: B6 1.361, H14 0.960
O8: B6 1.360, H15 0.959
C9: C5 1.494, C10 1.493, C11 1.516, H16 1.083
C10: C9 1.493, C11 1.504, H17 1.080, H18 1.079
C11: C9 1.516, C10 1.504, H19 1.080, H20 1.081

Double bonds: O1=C2, C4=C5

Angles: O1–C2–O3 122°, O1–C2–C4 127°, O3–C2–C4 111°, C2–C4–C5 125°, C4–C5–B6 118°, C4–C5–C9 123°, B6–C5–C9 119°, C5–B6–O7 122°, C5–B6–O8 119°, O7–B6–O8 119°, C5–C9–C10 122°, C5–C9–C11 120°, C10–C9–C11 60°, C9–C10–C11 61°, C9–C11–C10 59°

atom,x (Å),y (Å),z (Å)
O1,-2.635,-0.552,-0.481
C2,-2.261,0.593,-0.490
O3,-3.115,1.634,-0.358
C4,-0.873,1.074,-0.665
C5,0.231,0.339,-0.445
B6,1.627,0.991,-0.782
O7,2.789,0.289,-0.693
O8,1.668,2.286,-1.196
C9,0.191,-1.072,0.043
C10,-0.450,-1.432,1.342
C11,1.048,-1.492,1.221
H12,-3.994,1.247,-0.264
H13,-0.774,2.100,-0.993
H14,2.640,-0.598,-0.358
H15,2.563,2.571,-1.389
H16,0.083,-1.811,-0.741
H17,-0.864,-0.624,1.927
H18,-1.003,-2.357,1.388
H19,1.521,-2.463,1.196
H20,1.608,-0.724,1.736